Reaction thermochemistry (calculated, gas phase, 298.15 K, from a machine-learned potential, ±0.7 kcal/mol):

reaction: type, heat of reaction (kcal/mol), Gibbs energy of reaction (kcal/mol)
CS(=O)(=O)c1nc(Cl)cs1 + nitric acid (O[N+](=O)[O-]) -> CS(=O)(=O)c1nc(Cl)c([N+](=O)[O-])s1 + water (O): nitration of the aromatic ring with nitric acid, -19.6, -18.3
CS(=O)(=O)c1nc(Cl)cs1 + chlorine (ClCl) -> O=S(=O)(CCl)c1nc(Cl)cs1 + hydrogen chloride (Cl): chlorination of a saturated carbon, -23.6, -22.9
CS(=O)(=O)c1nc(N)cs1 + chlorine (ClCl) -> CS(=O)(=O)c1nc(N)c(Cl)s1 + hydrogen chloride (Cl): chlorination of the aromatic ring, -25.2, -24.7
CS(=O)(=O)c1nc(N)cs1 + nitric acid (O[N+](=O)[O-]) -> CS(=O)(=O)c1nc(N)c([N+](=O)[O-])s1 + water (O): nitration of the aromatic ring with nitric acid, -28.9, -27.3
CS(=O)(=O)c1nc(S)cs1 + chlorine (ClCl) -> CS(=O)(=O)c1nc(S)c(Cl)s1 + hydrogen chloride (Cl): chlorination of the aromatic ring, -23.3, -22.6
CS(=O)(=O)c1nc(S)cs1 + nitric acid (O[N+](=O)[O-]) -> CS(=O)(=O)c1nc(S)c([N+](=O)[O-])s1 + water (O): nitration of the aromatic ring with nitric acid, -23.5, -21.3
CSc1csc(C(=O)O)n1 + methylamine (CN) -> CNC(=O)c1nc(SC)cs1 + water (O): condensation of the acid with methylamine, -11.0, -10.9
CSc1csc(C(=O)O)n1 + hydrogen peroxide (OO) -> CS(=O)c1csc(C(=O)O)n1 + water (O): oxidation of the sulfur atom with hydrogen peroxide, -49.3, -47.8